**Conformers of Oc1cnc(C(F)F)nn1 (computed, gas phase, atoms numbered as in the SMILES, hydrogens last, from a machine-learned potential, ±0.004 eV)**

conformer: shape, energy above the lowest (eV)
- 1: H11-O1-C2-C3 180°; N4-C5-C6-F7 59°, 0.000
- 2: H11-O1-C2-C3 -179°; N4-C5-C6-F7 -120°, 0.060
- 3: H11-O1-C2-C3 0°; N4-C5-C6-F7 59°, 0.237
- 4: H11-O1-C2-C3 -1°; N4-C5-C6-F7 -120°, 0.302